Calculated bond dissociation enthalpies of CC(=O)c1cc(CN)no1 (isolated molecules, 298.15 K, machine-learned potential, ±0.5 kcal/mol)

bond: radicals formed | bond dissociation enthalpy (kcal/mol)
C-N: [CH2]c1cc(C(C)=O)on1 + amino radical ([NH2]) | 76.6
C-H: CC(=O)c1cc([CH]N)no1 + hydrogen atom ([H]) | 80.1
C-C: methyl radical ([CH3]) + NCc1cc([C]=O)on1 | 88.4
C-H: [CH2]C(=O)c1cc(CN)no1 + hydrogen atom ([H]) | 95.8
N-H: CC(=O)c1cc(C[NH])no1 + hydrogen atom ([H]) | 100.7
C-C: CC(=O)c1c[c]no1 + [CH2]N | 102.1
C-C: acetyl radical (C[C]=O) + NCc1c[c]on1 | 102.9
C-H: CC(=O)c1[c]c(CN)no1 + hydrogen atom ([H]) | 122.3